Isomers, computed (isolated molecules, 298.15 K):

C13H21NO2S (±1.1 kJ/mol)

| isomer | relative enthalpy (kJ/mol) |
| --- | --- |
| CC(=O)[C@H]1CCC[C@@H](S)[C@H]1NC(=O)C1CCC1 | 2.5 |
| CC(=O)[C@H]1CCC[C@H](S)[C@@H]1NC(=O)C1CCC1 | 0.0 |
| CC(=O)[C@H]1CCC[C@@H](S)[C@@H]1NC(=O)C1CCC1 | 1.6 |
| CC(=O)[C@H]1CCC[C@H](S)[C@H]1NC(=O)C1CCC1 | 1.8 |

C6H9BrO3S (±0.9 kJ/mol)

| isomer | relative enthalpy (kJ/mol) |
| --- | --- |
| CS(=O)(=O)CC(=O)/C=C/CBr | 0.0 |
| CS(=O)(=O)CC(=O)/C=C\CBr | 8.0 |

C13H15NO (±3 kJ/mol)

| isomer | relative enthalpy (kJ/mol) |
| --- | --- |
| N[C@H](Cc1ccccc1)Cc1ccco1 | 33.3 |
| Nc1ccc([C@H]2C=CCC[C@@H]2C=O)cc1 | 23.0 |
| Cc1ccc(C[C@H](CC#N)CC=O)cc1 | 0.0 |
| C=CC[C@H]1CC[C@H](c2ccncc2)C1=O | 49.4 |
| CC(=O)NC=C=CCc1ccc(C)cc1 | 84.2 |
| C1=C[C@H](c2ccncc2)[C@@H]([C@@H]2CO2)CC1 | 139.3 |
| Nc1ccc(/C=C/C=C/C=C/CO)cc1 | 104.3 |
| C=CC[C@H]1NC(=O)[C@@H]1Cc1ccccc1 | 51.2 |
| N#CC[C@H]1CC[C@H](Oc2ccccc2)C1 | 18.8 |
| C=C[C@H](Cc1ccccc1)N/C=C\C=O | 84.9 |
| C#C[C@H]1CN(Cc2ccccc2)CCO1 | 227.8 |
| C=CC/C=C/[C@H](OC=C)c1ccncc1 | 209.6 |

C6H8N4O2 (±2 kJ/mol)

| isomer | relative enthalpy (kJ/mol) |
| --- | --- |
| C[C@H](C=O)O/C=C/c1nn[nH]n1 | 232.0 |
| CC(=O)NCC(=O)c1nc[nH]n1 | 0.0 |